Heats of reaction, calculated (gas phase, 298.15 K, from a machine-learned potential, ±0.6 kcal/mol)

| reaction | reaction enthalpy (kcal/mol) | ΔG (kcal/mol) |
| --- | --- | --- |
| CCCC(Br)CNC(C)=O ⇌ CCC=CCNC(C)=O + hydrogen bromide (Br) | 19.4 | 8.3 |
| acetic acid (CC(=O)O) + CCC=CCN ⇌ CCC=CCNC(C)=O + water (O) | -5.7 | -4.4 |
| CCC1CC=CCC1CNC(C)=O ⇌ CCC=CCNC(C)=O + 1,3-butadiene (C=CC=C) | 38.6 | 23.2 |
| CC(=O)NCC=CCCCl + hydrogen chloride (Cl) ⇌ CCC=CCNC(C)=O + chlorine (ClCl) | 28.6 | 27.9 |
| CCC=CC=O + hydrogen ([H][H]) ⇌ CCC=CCO | -13.1 | -5.1 |
| CCCC(Br)CO ⇌ CCC=CCO + hydrogen bromide (Br) | 19.2 | 8.0 |
| CCC(Br)C(Br)CO ⇌ CCC=CCO + bromine (BrBr) | 31.1 | 18.5 |
| CCC1CC=CCC1CO ⇌ CCC=CCO + 1,3-butadiene (C=CC=C) | 38.2 | 22.7 |
| CCC=CC(Cl)S(C)(=O)=O + hydrogen chloride (Cl) ⇌ CCC=CCS(C)(=O)=O + chlorine (ClCl) | 24.9 | 23.9 |
| CCCC(Cl)CS(C)(=O)=O ⇌ CCC=CCS(C)(=O)=O + hydrogen chloride (Cl) | 13.3 | 2.2 |
| CCCC(Br)CS(C)(=O)=O ⇌ CCC=CCS(C)(=O)=O + hydrogen bromide (Br) | 14.7 | 3.3 |
| CC=CCC + dimethyl sulfone (CS(C)(=O)=O) ⇌ CCC=CCS(C)(=O)=O + methane (C) | -3.9 | -2.1 |
| C=CN[N+](=O)[O-] + propane (CCC) ⇌ CCC=CN[N+](=O)[O-] + methane (C) | -4.5 | -3.2 |
| CCC(O)CN[N+](=O)[O-] ⇌ CCC=CN[N+](=O)[O-] + water (O) | 10.7 | -0.9 |
| CCC1CC=CCC1N[N+](=O)[O-] ⇌ CCC=CN[N+](=O)[O-] + 1,3-butadiene (C=CC=C) | 40.0 | 24.5 |
| CCCC(Br)N[N+](=O)[O-] ⇌ CCC=CN[N+](=O)[O-] + hydrogen bromide (Br) | 16.6 | 5.6 |